Acidities of O=C(O)c1ccccc1C(=O)O (computed, gas phase, 298.15 K, machine-learned potential, ±2 kJ/mol)

ion formed,atom,deprotonation enthalpy (kJ/mol)
O=C([O-])c1ccccc1C(=O)O,O,1318.0